## Computed reaction enthalpies from bond strengths (gas phase, 298.15 K, bond dissociation enthalpies in kcal/mol, machine-learned potential, ±0.5 kcal/mol)

CC(=O)CCCC(Br)C(F)(F)F + N (ammonia) → NBr + CC(=O)CCCCC(F)(F)F: ΔH 21.7 kcal/mol
  broken: Br-C in CC(=O)CCCC(Br)C(F)(F)F 68.8, N-H in N (ammonia) 107.2
  formed: Br-N in NBr 52.1, C-H in CC(=O)CCCCC(F)(F)F 102.2

CC(Br)CCCCl + C (methane) → CCl (chloromethane) + CCCC(C)Br: ΔH 5.3 kcal/mol
  broken: Cl-C in CC(Br)CCCCl 85.8, C-H in C (methane) 104.7
  formed: Cl-C in CCl (chloromethane) 83.6, C-H in CCCC(C)Br 101.6

CC(C)(C)C(Br)CCCCO + ClCl (chlorine) → OCCCl + CC(C)(C)C(Br)CCCl: ΔH -24.3 kcal/mol
  broken: C-C in CC(C)(C)C(Br)CCCCO 89.7, Cl-Cl in ClCl (chlorine) 57.8
  formed: C-Cl in OCCCl 86.0, C-Cl in CC(C)(C)C(Br)CCCl 85.8

CC(C)(C)C(Br)CCF + [H][H] (hydrogen) → CCC(Br)C(C)(C)C + F (hydrogen fluoride): ΔH -20.3 kcal/mol
  broken: C-F in CC(C)(C)C(Br)CCF 113.6, H-H in [H][H] (hydrogen) 104.1
  formed: C-H in CCC(Br)C(C)(C)C 101.7, F-H in F (hydrogen fluoride) 136.3

CC(C)(C)CCC(Br)CC#N + Cl (hydrogen chloride) → N#CCC(Br)CCl + CC(C)(C)C (neopentane): ΔH 6.7 kcal/mol
  broken: C-C in CC(C)(C)CCC(Br)CC#N 88.4, Cl-H in Cl (hydrogen chloride) 103.0
  formed: C-Cl in N#CCC(Br)CCl 82.2, C-H in CC(C)(C)C (neopentane) 102.5

CC(C)C(Br)CCC(=O)O + Cl (hydrogen chloride) → CC(Cl)C(Br)CCC(=O)O + C (methane): ΔH 2.9 kcal/mol
  broken: C-C in CC(C)C(Br)CCC(=O)O 85.2, Cl-H in Cl (hydrogen chloride) 103.0
  formed: C-Cl in CC(Cl)C(Br)CCC(=O)O 80.6, C-H in C (methane) 104.7